Calculated forces (eV/Å, ±0.009) and positions (Å), a distorted molecule. Atoms in the order of the SMILES, hydrogens last

CO[C@H](O)Cc1ccc(N)cc1:

Energy above the relaxed shape: 1.698 eV

Forces:
C1 0.316 -1.969 2.322
O2 0.737 1.357 -0.338
C3 -3.330 -3.049 -4.372
O4 2.620 1.965 2.251
C5 -1.606 2.934 -0.498
C6 2.444 -1.593 2.088
C7 -3.439 -1.312 -0.435
C8 -0.073 -6.429 3.100
C9 5.685 2.520 -0.019
N10 -2.918 -0.896 -1.104
C11 -3.931 -2.146 0.243
C12 1.244 1.182 -0.361
H13 -0.500 0.023 -0.290
H14 0.252 1.079 -0.055
H15 -0.250 -0.155 -0.224
H16 2.021 0.550 0.987
H17 -2.518 -0.236 -1.190
H18 0.843 -1.649 -0.241
H19 0.017 -0.594 0.445
H20 2.584 2.624 -0.533
H21 -1.115 3.611 -1.779
H22 -0.545 0.139 0.286
H23 0.094 0.261 0.231
H24 0.987 1.560 -0.597
H25 0.384 0.221 0.084

Positions:
C1 1.678 -0.786 3.120
O2 1.434 -0.947 1.772
C3 2.037 0.193 1.146
O4 1.415 1.335 1.451
C5 1.823 -0.142 -0.390
C6 0.325 -0.020 -0.905
C7 -0.119 1.134 -1.493
C8 -1.454 1.312 -1.899
C9 -2.401 0.208 -1.571
N10 -3.702 0.387 -1.784
C11 -1.837 -0.921 -0.972
C12 -0.544 -1.096 -0.637
H13 2.770 -0.785 3.358
H14 1.263 -1.716 3.595
H15 1.264 0.119 3.572
H16 3.059 0.183 1.298
H17 0.561 1.356 1.124
H18 2.149 -1.103 -0.617
H19 2.376 0.615 -0.990
H20 0.492 1.903 -1.683
H21 -1.891 2.096 -2.320
H22 -4.105 -0.528 -1.954
H23 -3.910 0.927 -2.615
H24 -2.547 -1.798 -0.698
H25 -0.256 -2.035 -0.189